Calculated bond dissociation enthalpy by substituent (gas phase, 298.15 K, ±0.5 kcal/mol):

substituent      molecule            product                      bond dissociation enthalpy (kcal/mol)
amino            NCCCCCO             NCC[CH]CCO + [H]             95.6
carbamoyl        NC(=O)CCCCCO        NC(=O)CC[CH]CCO + [H]        95.7
hydroxy          OCCCCCO             OCC[CH]CCO + [H]             96.5
chloro           OCCCCCCl            OCC[CH]CCCl + [H]            97.5
fluoro           OCCCCCF             OCC[CH]CCF + [H]             98.0
carboxy          O=C(O)CCCCCO        O=C(O)CC[CH]CCO + [H]        98.0
phenyl           OCCCCCc1ccccc1      OCC[CH]CCc1ccccc1 + [H]      98.2
tert-butyl       CC(C)(C)CCCCCO      CC(C)(C)CC[CH]CCO + [H]      98.3
nitro            O=[N+]([O-])CCCCCO  O=[N+]([O-])CC[CH]CCO + [H]  98.3
cyano            N#CCCCCCO           N#CCC[CH]CCO + [H]           98.5
ethyl            CCCCCCCO            CCCC[CH]CCO + [H]            98.8
trifluoromethyl  OCCCCCC(F)(F)F      OCC[CH]CCC(F)(F)F + [H]      99.3

substituent      molecule              product                          bond dissociation enthalpy (kcal/mol)
ethyl            CCCCCCC(=O)OC         [CH2]CCCC + [CH2]C(=O)OC         85.8
amino            COC(=O)CCCCN          [CH2]C(=O)OC + [CH2]CCN          86.0
carboxy          COC(=O)CCCCC(=O)O     [CH2]C(=O)OC + [CH2]CCC(=O)O     86.2
nitrosooxy       COC(=O)CCCCON=O       [CH2]C(=O)OC + [CH2]CCON=O       86.2
trifluoromethyl  COC(=O)CCCCC(F)(F)F   [CH2]C(=O)OC + [CH2]CCC(F)(F)F   86.4
phosphono        COC(=O)CCCCP(=O)(O)O  [CH2]C(=O)OC + [CH2]CCP(=O)(O)O  86.5
dimethylamino    COC(=O)CCCCN(C)C      [CH2]C(=O)OC + [CH2]CCN(C)C      86.7
bromo            COC(=O)CCCCBr         [CH2]C(=O)OC + [CH2]CCBr         86.7
methylthio       COC(=O)CCCCSC         [CH2]C(=O)OC + [CH2]CCSC         86.8
methoxycarbonyl  COC(=O)CCCCC(=O)OC    [CH2]C(=O)OC + [CH2]CCC(=O)OC    86.8
acetamido        COC(=O)CCCCNC(C)=O    [CH2]C(=O)OC + [CH2]CCNC(C)=O    87.0
acetyl           COC(=O)CCCCC(C)=O     [CH2]C(=O)OC + [CH2]CCC(C)=O     87.5

substituent                molecule                    product                           bond dissociation enthalpy (kcal/mol)
propynyl                   CC#CC(Cl)CCO                CC#C[CH]CCO + [Cl]                70.6
isopropenyl                C=C(C)C(Cl)CCO              C=C(C)[CH]CCO + [Cl]              71.9
4-methylphenyl             Cc1ccc(C(Cl)CCO)cc1         Cc1ccc([CH]CCO)cc1 + [Cl]         72.4
4-(trifluoromethyl)phenyl  OCCC(Cl)c1ccc(C(F)(F)F)cc1  OCC[CH]c1ccc(C(F)(F)F)cc1 + [Cl]  73.3
carbamoyl                  NC(=O)C(Cl)CCO              NC(=O)[CH]CCO + [Cl]              78.5
chloro                     OCCC(Cl)Cl                  OCC[CH]Cl + [Cl]                  80.5
2-oxopropyl                CC(=O)CC(Cl)CCO             CC(=O)C[CH]CCO + [Cl]             83.0
tert-butyl                 CC(C)(C)C(Cl)CCO            CC(C)(C)[CH]CCO + [Cl]            85.3
H                          OCCCCl                      [CH2]CCO + [Cl]                   85.8
allyl                      C=CCC(Cl)CCO                C=CC[CH]CCO + [Cl]                86.2